**Calculated bond dissociation enthalpies (isolated molecules, 298.15 K, ±0.02 eV)**

N#Cc1nc(Br)cs1

bond: radicals formed, bond dissociation enthalpy (eV)
C-C: [C]#N + Brc1cs[c]n1, 5.529
C-Br: N#Cc1n[c]cs1 + [Br] (bromine atom), 3.535
C-H: N#Cc1nc(Br)[c]s1 + [H] (hydrogen atom), 5.215

C#CCNCC=C

C-C: [C]#C + [CH2]NCC=C, 5.073
C-N: C#C[CH2] + C=CC[NH], 3.103
C-N: C#CC[NH] + [CH2]C=C (allyl radical), 3.024
C-C: C#CCN[CH2] + [CH]=C (vinyl radical), 4.090
C-H: [C]#CCNCC=C + [H] (hydrogen atom), 5.741
C-H: C#C[CH]NCC=C + [H] (hydrogen atom), 3.552
N-H: C#CC[N]CC=C + [H] (hydrogen atom), 4.210
C-H: C#CCN[CH]C=C + [H] (hydrogen atom), 3.446
C-H: C#CCNC[C]=C + [H] (hydrogen atom), 4.735
C-H: [CH]=CCNCC#C + [H] (hydrogen atom), 4.840

C=Cc1ccc(S)nn1

C-C: [CH]=C (vinyl radical) + Sc1cc[c]nn1, 4.954
C-S: C=Cc1cc[c]nn1 + [SH] (sulfanyl radical), 3.750
C-H: [CH]=Cc1ccc(S)nn1 + [H] (hydrogen atom), 4.802
C-H: C=[C]c1ccc(S)nn1 + [H] (hydrogen atom), 4.597
C-H: C=Cc1[c]cc(S)nn1 + [H] (hydrogen atom), 4.795
C-H: C=Cc1c[c]c(S)nn1 + [H] (hydrogen atom), 4.835
S-H: C=Cc1ccc([S])nn1 + [H] (hydrogen atom), 3.734

COc1cc(CO)ccc1OC(C)=O

C-O: [CH3] (methyl radical) + CC(=O)Oc1ccc(CO)cc1[O], 2.777
C-O: C[O] (methoxy radical) + CC(=O)Oc1[c]cc(CO)cc1, 4.442
C-C: COc1c[c]ccc1OC(C)=O + [CH2]O, 4.331
C-O: [CH2]c1ccc(OC(C)=O)c(OC)c1 + [OH] (hydroxyl radical), 3.543
C-O: COc1[c]ccc(CO)c1 + CC([O])=O, 4.315
C-O: COc1cc(CO)ccc1[O] + C[C]=O (acetyl radical), 3.200
C-C: COc1cc(CO)ccc1O[C]=O + [CH3] (methyl radical), 4.081
C-H: [CH2]Oc1cc(CO)ccc1OC(C)=O + [H] (hydrogen atom), 4.254
C-H: COc1[c]c(CO)ccc1OC(C)=O + [H] (hydrogen atom), 4.928
C-H: COc1cc([CH]O)ccc1OC(C)=O + [H] (hydrogen atom), 3.620
O-H: COc1cc(C[O])ccc1OC(C)=O + [H] (hydrogen atom), 4.559
C-H: COc1cc(CO)[c]cc1OC(C)=O + [H] (hydrogen atom), 4.937
C-H: COc1cc(CO)c[c]c1OC(C)=O + [H] (hydrogen atom), 4.973
C-H: [CH2]C(=O)Oc1ccc(CO)cc1OC + [H] (hydrogen atom), 4.280

CC(=O)NCC(C(=O)O)C(F)F

C-C: [CH3] (methyl radical) + O=[C]NCC(C(=O)O)C(F)F, 3.890
C-N: C[C]=O (acetyl radical) + [NH]CC(C(=O)O)C(F)F, 4.272
C-N: CC([NH])=O + [CH2]C(C(=O)O)C(F)F, 4.268
C-C: [CH2]NC(C)=O + O=C(O)[CH]C(F)F, 3.562
C-C: CC(=O)NC[CH]C(F)F + O=[C]O, 4.044
C-O: CC(=O)NCC([C]=O)C(F)F + [OH] (hydroxyl radical), 4.798
C-C: CC(=O)NC[CH]C(=O)O + F[CH]F, 3.840
C-F: CC(=O)NCC([CH]F)C(=O)O + [F] (fluorine atom), 5.226
C-H: [CH2]C(=O)NCC(C(=O)O)C(F)F + [H] (hydrogen atom), 4.279
N-H: CC(=O)[N]CC(C(=O)O)C(F)F + [H] (hydrogen atom), 4.807
C-H: CC(=O)N[CH]C(C(=O)O)C(F)F + [H] (hydrogen atom), 4.174
C-H: CC(=O)NC[C](C(=O)O)C(F)F + [H] (hydrogen atom), 4.086
O-H: CC(=O)NCC(C([O])=O)C(F)F + [H] (hydrogen atom), 4.866
C-H: CC(=O)NCC([C](F)F)C(=O)O + [H] (hydrogen atom), 4.455

C=CC(NC(C)=O)OCC=CS(C)(=O)=O

C-C: [CH]=C (vinyl radical) + CC(=O)N[CH]OCC=CS(C)(=O)=O, 4.230
C-N: C=C[CH]OCC=CS(C)(=O)=O + CC([NH])=O, 3.586
C-N: C=CC([NH])OCC=CS(C)(=O)=O + C[C]=O (acetyl radical), 4.307
C-C: C=CC(N[C]=O)OCC=CS(C)(=O)=O + [CH3] (methyl radical), 3.894
C-O: C=C[CH]NC(C)=O + CS(=O)(=O)C=CC[O], 3.123
C-O: C=CC([O])NC(C)=O + [CH2]C=CS(C)(=O)=O, 3.223
C-C: [CH2]OC(C=C)NC(C)=O + [CH]=CS(C)(=O)=O, 4.353
C-S: [CH]=CCOC(C=C)NC(C)=O + C[S](=O)=O, 3.569
C-S: C=CC(NC(C)=O)OCC=C[S](=O)=O + [CH3] (methyl radical), 3.174
C-H: [CH]=CC(NC(C)=O)OCC=CS(C)(=O)=O + [H] (hydrogen atom), 4.840
C-H: C=[C]C(NC(C)=O)OCC=CS(C)(=O)=O + [H] (hydrogen atom), 4.762
C-H: C=C[C](NC(C)=O)OCC=CS(C)(=O)=O + [H] (hydrogen atom), 3.758
N-H: C=CC([N]C(C)=O)OCC=CS(C)(=O)=O + [H] (hydrogen atom), 4.732
C-H: [CH2]C(=O)NC(C=C)OCC=CS(C)(=O)=O + [H] (hydrogen atom), 4.305
C-H: C=CC(NC(C)=O)O[CH]C=CS(C)(=O)=O + [H] (hydrogen atom), 3.490
C-H: C=CC(NC(C)=O)OC[C]=CS(C)(=O)=O + [H] (hydrogen atom), 4.716
C-H: C=CC(NC(C)=O)OCC=[C]S(C)(=O)=O + [H] (hydrogen atom), 4.853
C-H: [CH2]S(=O)(=O)C=CCOC(C=C)NC(C)=O + [H] (hydrogen atom), 4.513

O=C(C=CCS)CC1CC1

C-C: O=[C]CC1CC1 + [CH]=CCS, 4.178
C-C: [CH]=CC(=O)CC1CC1 + [CH2]S, 4.120
C-S: [CH2]C=CC(=O)CC1CC1 + [SH] (sulfanyl radical), 2.490
C-C: O=[C]C=CCS + [CH2]C1CC1, 3.488
C-C: [CH2]C(=O)C=CCS + [CH]1CC1, 4.028
C-H: O=C([C]=CCS)CC1CC1 + [H] (hydrogen atom), 4.751
C-H: O=C(C=[C]CS)CC1CC1 + [H] (hydrogen atom), 4.678
C-H: O=C(C=C[CH]S)CC1CC1 + [H] (hydrogen atom), 3.438
S-H: O=C(C=CC[S])CC1CC1 + [H] (hydrogen atom), 3.806
C-H: O=C([CH]C1CC1)C=CCS + [H] (hydrogen atom), 3.807
C-H: O=C(C=CCS)C[C]1CC1 + [H] (hydrogen atom), 4.614
C-H: O=C(C=CCS)CC1[CH]C1 + [H] (hydrogen atom), 4.728

O=C1NC(CF)C1C(F)F

C-C: O=C1N[CH]C1C(F)F + [CH2]F, 3.973
C-F: [CH2]C1NC(=O)C1C(F)F + [F] (fluorine atom), 4.839
C-C: O=C1[CH]C(CF)N1 + F[CH]F, 4.128
C-F: O=C1NC(CF)C1[CH]F + [F] (fluorine atom), 5.176
N-H: O=C1[N]C(CF)C1C(F)F + [H] (hydrogen atom), 4.769
C-H: O=C1N[C](CF)C1C(F)F + [H] (hydrogen atom), 4.271
C-H: O=C1NC([CH]F)C1C(F)F + [H] (hydrogen atom), 4.320
C-H: O=C1NC(CF)[C]1C(F)F + [H] (hydrogen atom), 4.439
C-H: O=C1NC(CF)C1[C](F)F + [H] (hydrogen atom), 4.438